**Vibrations, computed (gas phase, harmonic)**

O=C(O[C@]12CCCC[C@@H]1CCC2)[C@H]1C[C@H](S)CCN1, C15H25NO2S

Harmonic vibrations (cm^-1): 20, 31, 48, 80, 100, 113, 144, 162, 173, 179, 199, 222, 247, 271, 299, 318, 336, 355, 374, 383, 436, 448, 485, 487, 506, 532, 586, 608, 652, 688, 729, 755, 778, 792, 805, 821, 832, 843, 860, 875, 889, 900, 916, 931, 941, 947, 961, 965, 982, 1023, 1028, 1049, 1058, 1072, 1081, 1101, 1113, 1122, 1124, 1128, 1152, 1169, 1184, 1198, 1214, 1219, 1232, 1246, 1254, 1268, 1273, 1291, 1298, 1308, 1315, 1326, 1334, 1336, 1351, 1353, 1376, 1377, 1380, 1383, 1386, 1392, 1396, 1405, 1407, 1472, 1487, 1488, 1492, 1493, 1494, 1495, 1499, 1503, 1506, 1520, 1782, 2704, 3003, 3015, 3016, 3023, 3033, 3038, 3040, 3049, 3055, 3057, 3066, 3067, 3073, 3076, 3078, 3083, 3083, 3088, 3096, 3103, 3115, 3122, 3137, 3512
Zero-point energy: 1021 kJ/mol
Entropy at 298.15 K (vibrations below 60 cm^-1 counted as 60): 569.1 J/(mol K)
Rotational constants (GHz): 0.588, 0.205, 0.193

O=C(O[C@]12CCCC[C@@H]1CCC2)[C@@H]1C[C@H](S)CCN1, C15H25NO2S

Harmonic vibrations (cm^-1): 19, 31, 56, 66, 93, 98, 121, 151, 177, 189, 219, 222, 255, 272, 306, 323, 337, 353, 362, 390, 411, 444, 447, 487, 507, 532, 567, 603, 649, 665, 729, 748, 777, 788, 818, 829, 845, 852, 860, 889, 890, 917, 928, 934, 941, 942, 964, 972, 998, 1021, 1025, 1032, 1072, 1081, 1089, 1101, 1123, 1123, 1127, 1155, 1169, 1183, 1187, 1198, 1214, 1225, 1244, 1252, 1257, 1272, 1278, 1290, 1296, 1298, 1311, 1320, 1326, 1336, 1338, 1352, 1362, 1362, 1375, 1378, 1379, 1386, 1391, 1401, 1407, 1487, 1487, 1490, 1492, 1493, 1495, 1500, 1505, 1507, 1520, 1526, 1774, 2690, 2964, 3001, 3016, 3019, 3030, 3033, 3036, 3038, 3046, 3057, 3058, 3069, 3070, 3075, 3080, 3085, 3094, 3098, 3108, 3116, 3122, 3123, 3138, 3529
Zero-point energy: 1021 kJ/mol
Entropy at 298.15 K (vibrations below 60 cm^-1 counted as 60): 573.7 J/(mol K)
Rotational constants (GHz): 0.536, 0.216, 0.194

O=C(O[C@]12CCCC[C@H]1CCCN2)[C@H]1CN[C@@H]2CNCS[C@@H]21, C16H27N3O2S

Harmonic vibrations (cm^-1): 6, 26, 36, 76, 93, 115, 132, 156, 165, 190, 202, 207, 247, 271, 288, 302, 319, 340, 352, 361, 375, 385, 430, 443, 462, 468, 477, 543, 592, 600, 619, 639, 670, 685, 718, 744, 757, 763, 788, 820, 826, 834, 855, 858, 867, 872, 886, 891, 905, 916, 925, 957, 966, 992, 995, 1010, 1017, 1036, 1040, 1052, 1062, 1087, 1091, 1103, 1108, 1124, 1140, 1146, 1171, 1174, 1179, 1205, 1207, 1216, 1219, 1224, 1232, 1248, 1275, 1281, 1289, 1298, 1308, 1313, 1331, 1339, 1343, 1351, 1366, 1369, 1373, 1374, 1378, 1384, 1386, 1396, 1396, 1400, 1408, 1421, 1469, 1482, 1484, 1485, 1488, 1490, 1495, 1497, 1500, 1505, 1511, 1518, 1523, 1767, 2993, 3007, 3023, 3026, 3034, 3037, 3037, 3045, 3048, 3050, 3071, 3074, 3075, 3076, 3081, 3082, 3087, 3088, 3096, 3101, 3106, 3112, 3125, 3135, 3486, 3529, 3533
Zero-point energy: 1140 kJ/mol
Entropy at 298.15 K (vibrations below 60 cm^-1 counted as 60): 593.4 J/(mol K)
Rotational constants (GHz): 0.533, 0.156, 0.143

O=C(O[C@]12CCCC[C@H]1CCN2)c1nnc[nH]1, C11H16N4O2

Harmonic vibrations (cm^-1): 32, 52, 73, 77, 106, 146, 175, 194, 216, 237, 307, 328, 338, 360, 407, 448, 494, 508, 598, 606, 620, 666, 691, 695, 753, 763, 797, 806, 818, 856, 859, 869, 886, 918, 930, 951, 969, 973, 1027, 1028, 1043, 1049, 1070, 1080, 1094, 1100, 1127, 1174, 1181, 1198, 1213, 1232, 1258, 1272, 1285, 1298, 1306, 1318, 1336, 1353, 1375, 1384, 1390, 1394, 1408, 1416, 1447, 1474, 1488, 1493, 1498, 1502, 1508, 1512, 1542, 1565, 1732, 3019, 3030, 3030, 3044, 3046, 3071, 3074, 3076, 3080, 3090, 3093, 3110, 3127, 3282, 3594, 3658
Zero-point energy: 730 kJ/mol
Entropy at 298.15 K (vibrations below 60 cm^-1 counted as 60): 503.5 J/(mol K)
Rotational constants (GHz): 1.087, 0.270, 0.257

O=C(O[C@]12CCCC[C@@H]1CCN2)c1nnc[nH]1, C11H16N4O2

Harmonic vibrations (cm^-1): 32, 52, 75, 98, 103, 164, 182, 192, 228, 248, 304, 316, 361, 375, 448, 478, 488, 512, 555, 602, 617, 636, 671, 692, 713, 767, 801, 806, 845, 856, 856, 867, 872, 903, 940, 951, 961, 969, 1020, 1028, 1044, 1059, 1079, 1093, 1100, 1121, 1143, 1157, 1183, 1196, 1214, 1240, 1260, 1264, 1270, 1295, 1303, 1311, 1348, 1360, 1375, 1383, 1387, 1399, 1415, 1418, 1447, 1471, 1490, 1493, 1498, 1503, 1509, 1512, 1540, 1566, 1736, 3018, 3028, 3034, 3043, 3046, 3055, 3072, 3081, 3081, 3089, 3096, 3114, 3125, 3282, 3592, 3657
Zero-point energy: 731 kJ/mol
Entropy at 298.15 K (vibrations below 60 cm^-1 counted as 60): 499.0 J/(mol K)
Rotational constants (GHz): 0.820, 0.326, 0.305